# Calculated bond strengths (isolated molecules, 298.15 K, ±2 kJ/mol)

## O=P(O)(O)OCB(O)O

bond: radicals formed, bond dissociation enthalpy (kJ/mol)
- C-O: [O]P(=O)(O)O + [CH2]B(O)O, 366
- C-H: O=P(O)(O)O[CH]B(O)O + [H], 389
- C-B: [CH2]OP(=O)(O)O + O[B]O, 431
- O-P: O=[P](O)O + [O]CB(O)O, 459
- O-H: [O]B(O)COP(=O)(O)O + [H], 472
- O-H: [O]P(=O)(O)OCB(O)O + [H], 476
- O-P: O=[P](O)OCB(O)O + [OH], 513
- B-O: O=P(O)(O)OC[B]O + [OH], 609

## C[N+]([O-])=CC(=O)O

- C-H: [CH2][N+]([O-])=CC(=O)O + [H], 399
- C-C: [CH]=[N+](C)[O-] + O=[C]O, 464
- C-O: C[N+]([O-])=C[C]=O + [OH], 473
- O-H: C[N+]([O-])=CC([O])=O + [H], 477
- C-H: C[N+]([O-])=[C]C(=O)O + [H], 492

## C#CCCCC(C)(C)C

- C-C: C#C[CH2] + [CH2]CC(C)(C)C, 326
- C-C: C#CCC[CH2] + C[C](C)C, 360
- C-C: C#CCCC[C](C)C + [CH3], 363
- C-H: C#C[CH]CCC(C)(C)C + [H], 373
- C-C: C#CC[CH2] + [CH2]C(C)(C)C, 376
- C-H: C#CC[CH]CC(C)(C)C + [H], 416
- C-H: C#CCC[CH]C(C)(C)C + [H], 417
- C-H: C#CCCCC([CH2])(C)C + [H], 426
- C-C: [C]#C + [CH2]CCC(C)(C)C, 525
- C-H: [C]#CCCCC(C)(C)C + [H], 557

## NC(=O)C1CCCNC1

- C-C: N[C]=O + [CH]1CCCNC1, 374
- C-H: NC(=O)C1CC[CH]NC1 + [H], 390
- C-H: NC(=O)C1[CH]NCCC1 + [H], 395
- C-H: NC(=O)[C]1CCCNC1 + [H], 400
- N-H: NC(=O)C1CCC[N]C1 + [H], 407
- C-H: NC(=O)C1C[CH]CNC1 + [H], 419
- C-N: [NH2] + O=[C]C1CCCNC1, 420
- C-H: NC(=O)C1[CH]CCNC1 + [H], 421
- N-H: [NH]C(=O)C1CCCNC1 + [H], 476

## N=CC=CCl

- N-H: [N]=CC=CCl + [H], 383
- C-Cl: [CH]=CC=N + [Cl], 398
- C-H: N=[C]C=CCl + [H], 404
- C-C: [CH]=N + [CH]=CCl, 434
- C-H: N=C[C]=CCl + [H], 453
- C-H: N=CC=[C]Cl + [H], 456

## COc1ccc(N)nc1

- C-O: [CH3] + Nc1ccc([O])cn1, 245
- N-H: COc1ccc([NH])nc1 + [H], 382
- C-H: [CH2]Oc1ccc(N)nc1 + [H], 408
- C-O: C[O] + Nc1cc[c]cn1, 422
- C-N: COc1cc[c]nc1 + [NH2], 435
- C-H: COc1[c]nc(N)cc1 + [H], 445
- C-H: COc1c[c]c(N)nc1 + [H], 471
- C-H: COc1[c]cc(N)nc1 + [H], 471

## CS(=O)Cc1ccco1

- C-S: C[S]=O + [CH2]c1ccco1, 164
- C-S: [CH3] + O=[S]Cc1ccco1, 233
- C-H: CS(=O)[CH]c1ccco1 + [H], 361
- C-H: [CH2]S(=O)Cc1ccco1 + [H], 426
- C-C: [CH2]S(C)=O + [c]1ccco1, 470
- C-H: CS(=O)Cc1cc[c]o1 + [H], 502
- C-H: CS(=O)Cc1c[c]co1 + [H], 502
- C-H: CS(=O)Cc1[c]cco1 + [H], 505

## C#CCC(=C)C

- C-H: C#C[CH]C(=C)C + [H], 335
- C-C: C#C[CH2] + C=[C]C, 366
- C-H: C#CCC([CH2])=C + [H], 373
- C-C: C#CC[C]=C + [CH3], 422
- C-C: [C]#C + [CH2]C(=C)C, 468
- C-H: [CH]=C(C)CC#C + [H], 471
- C-H: [C]#CCC(=C)C + [H], 558